Horse cut from table salt, Na23Cl23, heated, 1.5 ps at each temperature, calculated

temperature (K)  bonds left from before heating  pieces  outcome
300              98%                             1       bends but holds
700              86%                             1       bends but holds
1100             88%                             1       bends but holds
1600             47%                             1       loses its order
2200             35%                             2       loses its order and sheds a piece

Pieces at the end of 2200 K: Na22Cl22 and NaCl

Snowman cut from zinc oxide, Zn19O19, heated, 1.5 ps at each temperature

| temperature (K) | bonds left from before heating | pieces | outcome |
| --- | --- | --- | --- |
| 300 | 97% | 1 | bends but holds |
| 700 | 93% | 1 | bends but holds |
| 1100 | 83% | 1 | rearranges |
| 1600 | 78% | 1 | rearranges |
| 2200 | 67% | 1 | loses its order |